**Computed tautomers (isolated molecules, 298.15 K, ±0.4 kcal/mol)**

tautomer A	tautomer B	ΔH (A to B) (kcal/mol)	ΔG (A to B) (kcal/mol)	B at equilibrium (%)
O=C1OC(O)=CC1=CO	O=CC1CC(=O)OC1=O	-15.3	-16.1	>99
O=C1CC(=CO)C(=O)O1	O=CC1CC(=O)OC1=O	2.1	1.2	11
O=CC1=C(O)OC(=O)C1	O=CC1CC(=O)OC1=O	-6.9	-8.0	>99